Enthalpies of isomers of C18H33N2OPS, computed (isolated molecules, 298.15 K, from a machine-learned potential, ±1.4 kJ/mol)

isomer: relative enthalpy (kJ/mol)
CP(C)[C@@]1(/C=C/[C@@H]2CC[C@H]3CCN[C@H]32)CCC[C@H](NO)C[C@@H]1S: 0
CP(C)[C@@]1(/C=C/[C@@H]2CC[C@@H]3CCN[C@H]32)CCC[C@@H](NO)C[C@@H]1S: 33
CP(C)[C@@]1(/C=C/[C@@H]2CC[C@@H]3CCN[C@H]32)CCC[C@@H](NO)C[C@H]1S: 36
CP(C)[C@@]1(/C=C/[C@@H]2CC[C@H]3CCN[C@@H]32)CCC[C@@H](NO)C[C@H]1S: 42